**Computed electron affinities of radicals (gas phase, 298.15 K, from a machine-learned potential, ±0.6 kcal/mol)**

| radical | anion | electron affinity (kcal/mol) |
| --- | --- | --- |
| [O]C(=O)c1ccc(C2CC2)cc1C1CC1 | O=C([O-])c1ccc(C2CC2)cc1C1CC1 | 80.2 |
| CCc1cc([N]C(C)=O)oc1C(C)=O | CCc1cc([N-]C(C)=O)oc1C(C)=O | 66.3 |
| [CH2]C(=O)Nc1cc(CC)c(C(C)=O)o1 | [CH2-]C(=O)Nc1cc(CC)c(C(C)=O)o1 | 54.7 |
| [CH2]C(=O)c1oc(NC(C)=O)cc1CC | [CH2-]C(=O)c1oc(NC(C)=O)cc1CC | 49.0 |
| [NH]CCN(C=O)CN | [NH-]CCN(C=O)CN | 35.8 |
| [NH]CN(C=O)CCN | [NH-]CN(C=O)CCN | 40.0 |
| [O]CCC(CCCl)C1CC1 | [O-]CCC(CCCl)C1CC1 | 50.1 |